Proton affinities (computed, isolated molecules, 298.15 K, ±0.5 kcal/mol)

O=C(CBr)c1cccc([N+](=O)[O-])c1

ion formed,atom,proton affinity (kcal/mol)
O=[N+]([O-])c1cccc(C(=[OH+])CBr)c1,O,195.0

C=CC=C(C=O)c1ccc([N+](=O)[O-])cc1

ion formed,atom,proton affinity (kcal/mol)
C=CC=C(C=[OH+])c1ccc([N+](=O)[O-])cc1,O,198.8

COC(=O)c1ccc(OC)nc1

ion formed,atom,proton affinity (kcal/mol)
COC(=O)c1ccc(OC)[nH+]c1,N,220.8
COC(=[OH+])c1ccc(OC)nc1,O,203.2
COC(=O)c1ccc([OH+]C)nc1,O,183.1

N#CCNC(=O)C(N)Cl

ion formed,atom,proton affinity (kcal/mol)
N#CCNC(=O)C([NH3+])Cl,N,204.1
N#CCNC(=[OH+])C(N)Cl,O,201.9
[NH+]#CCNC(=O)C(N)Cl,N,189.4

NC(=O)COC(=O)NCBr

ion formed,atom,proton affinity (kcal/mol)
NC(=[OH+])COC(=O)NCBr,O,213.2

CC(=O)Nc1csc(S)n1

ion formed,atom,proton affinity (kcal/mol)
CC(=O)Nc1csc(S)[nH+]1,N,220.9
CC(=[OH+])Nc1csc(S)n1,O,218.9
CC(=O)Nc1csc([SH2+])n1,S,181.2

NCC(C=O)C[SiH3]

ion formed,atom,proton affinity (kcal/mol)
[NH3+]CC(C=O)C[SiH3],N,222.0

O=C1CCC(Br)N1

ion formed,atom,proton affinity (kcal/mol)
[OH+]=C1CCC(Br)N1,O,204.6

O=C(O)Cc1ccc(S)o1

ion formed,atom,proton affinity (kcal/mol)
OC(=[OH+])Cc1ccc(S)o1,O,197.6
O=C(O)Cc1ccc([SH2+])o1,S,185.9
O=C([OH2+])Cc1ccc(S)o1,O,179.3

COCCCC(F)(F)F

ion formed,atom,proton affinity (kcal/mol)
C[OH+]CCCC(F)(F)F,O,194.5

O=C(CCl)OO

ion formed,atom,proton affinity (kcal/mol)
OOC(=[OH+])CCl,O,183.3